## Electron affinities of radicals (computed, isolated molecules, 298.15 K, ±0.5 kcal/mol)

radical,anion,electron affinity (kcal/mol)
CC(=O)CC[C](C#N)N(C)C,CC(=O)CC[C-](C#N)N(C)C,28.9
C[C](C#N)CCC(C)=O,CC(=O)CC[C-](C)C#N,32.2
CC(=O)NC[C](C#N)C(C)(C)C,CC(=O)NC[C-](C#N)C(C)(C)C,41.0
[CH2]C(=O)NCC(C#N)C(C)(C)C,[CH2-]C(=O)NCC(C#N)C(C)(C)C,43.7
CC(=O)NC[C](C#N)Oc1ccccc1,CC(=O)NC[C-](C#N)Oc1ccccc1,46.3
C[C](C#N)B(O)O,C[C-](C#N)B(O)O,48.8
[CH2]C(=O)CCC(C#N)N(C)C,[CH2-]C(=O)CCC(C#N)N(C)C,49.0
CC(=O)[CH]CC(C#N)N(C)C,CC(=O)[CH-]CC(C#N)N(C)C,49.5
[CH2]C(=O)NCC(C#N)Oc1ccccc1,[CH2-]C(=O)NCC(C#N)Oc1ccccc1,49.9
CC(=O)[CH]CC(C)C#N,CC(=O)[CH-]CC(C)C#N,50.3
[CH2]C(=O)CCC(C)C#N,[CH2-]C(=O)CCC(C)C#N,52.5
C[C](C#N)C#N,C[C-](C#N)C#N,59.6
[CH2]C(=O)OCC(C#N)C#N,[CH2-]C(=O)OCC(C#N)C#N,60.3
CC(=O)O[C](C#N)C[N+](=O)[O-],CC(=O)O[C-](C#N)C[N+](=O)[O-],60.6
[CH2]C(=O)OC(C#N)C[N+](=O)[O-],[CH2-]C(=O)OC(C#N)C[N+](=O)[O-],63.0
CC(=O)[N]CC(C#N)C(C)(C)C,CC(=O)[N-]CC(C#N)C(C)(C)C,72.9
CC(=O)OC[C](C#N)C#N,CC(=O)OC[C-](C#N)C#N,73.5
CC(=O)[N]CC(C#N)Oc1ccccc1,CC(=O)[N-]CC(C#N)Oc1ccccc1,80.2
CC(C#N)B([O])O,CC(C#N)B([O-])O,85.5